Reaction energies (calculated, gas phase, 298.15 K, machine-learned potential, ±0.03 eV)

| reaction | type | reaction enthalpy (eV) | ΔG (eV) | log10 K |
| --- | --- | --- | --- | --- |
| COP(=O)(OC)OCCCC(=O)O → CCCOP(=O)(OC)OC + O=C=O | loss of carbon dioxide | -0.258 | -0.771 | 13.0 |
| COP(=O)(OC)OCCCC(=O)O + ClCl → COP(=O)(OCCl)OCCCC(=O)O + Cl | chlorination of a saturated carbon | -1.243 | -1.196 | 20.2 |
| COP(=O)(OC)OCCCC(=O)O + ClCl → COP(=O)(OC)OCCC(Cl)C(=O)O + Cl | chlorination of a saturated carbon | -1.072 | -1.048 | 17.7 |
| COP(=O)(OC)OCCCC(=O)O + C → CCCC(=O)O + COP(=O)(OC)OC | exchange of groups with methane | 0.283 | 0.138 | -2.3 |
| COP(=O)(OC)OCCCC(=O)O + CN → CNC(=O)CCCOP(=O)(OC)OC + O | condensation of the acid with methylamine | -0.301 | -0.282 | 4.8 |
| COP(=O)(OC)OCCCC(=O)O + C → CC(=O)O + CCCOP(=O)(OC)OC | exchange of groups with methane | 0.137 | -0.030 | 0.5 |
| COP(=O)(OC)OCCCC(=O)O + O → CO + COP(=O)(O)OCCCC(=O)O | hydrolysis of the phosphate | 0.032 | 0.017 | -0.3 |
| COP(=O)(OC)OCCCC(=O)O + CO → COC(=O)CCCOP(=O)(OC)OC + O | esterification with methanol | -0.151 | -0.109 | 1.8 |
| O=C(CF)c1cccc(Br)c1 + CO → COC(O)(CF)c1cccc(Br)c1 | addition of methanol to the carbonyl group | -0.531 | 0.049 | -0.8 |
| O=C(CF)c1cccc(Br)c1 + O → OC(O)(CF)c1cccc(Br)c1 | hydration of the carbonyl group | -0.342 | 0.178 | -3.0 |
| O=C(CF)c1cccc(Br)c1 + C → Cc1cccc(Br)c1 + O=CCF | exchange of groups with methane | 0.355 | 0.212 | -3.6 |
| O=C(CF)c1cccc(Br)c1 + C → CCF + O=Cc1cccc(Br)c1 | exchange of groups with methane | 0.114 | 0.024 | -0.4 |
| O=C(CF)c1cccc(Br)c1 + O[N+](=O)[O-] → O=C(CF)c1cc(Br)cc([N+](=O)[O-])c1 + O | nitration of the aromatic ring with nitric acid | -1.205 | -1.145 | 19.4 |
| O=C(CF)c1cccc(Br)c1 + [H][H] → OC(CF)c1cccc(Br)c1 | hydrogenation of the C=O bond | -0.791 | -0.404 | 6.8 |
| O=C(CF)c1cccc(Br)c1 + CN → CN=C(CF)c1cccc(Br)c1 + O | imine formation with methylamine | -0.057 | -0.005 | 0.1 |
| O=C(CF)c1cccc(Br)c1 + C#N → N#CC(O)(CF)c1cccc(Br)c1 | addition of hydrogen cyanide to the carbonyl group | -0.491 | 0.013 | -0.2 |
| CN=NCOC(C)=O + O → CC(=O)O + CN=NCO | hydrolysis of the C(=O)-O bond | -0.042 | -0.081 | 1.4 |
| CN=NCOC(C)=O + ClCl → CC(=O)OCN=NCCl + Cl | chlorination of a saturated carbon | -1.131 | -1.105 | 18.7 |
| CN=NCOC(C)=O + ClCl → CN=NCOC(=O)CCl + Cl | chlorination of a saturated carbon | -0.988 | -0.949 | 16.0 |
| CN=NCOC(C)=O + C → CC + CN=NCOC=O | exchange of groups with methane | 0.451 | 0.438 | -7.4 |
| COc1nccc(Cc2ccccc2)n1 + O[N+](=O)[O-] → COc1ncc([N+](=O)[O-])c(Cc2ccccc2)n1 + O | nitration of the aromatic ring with nitric acid | -1.125 | -1.043 | 17.6 |
| COc1nccc(Cc2ccccc2)n1 + ClCl → COc1nccc(C(Cl)c2ccccc2)n1 + Cl | chlorination of a saturated carbon | -1.177 | -1.143 | 19.3 |
| COc1nccc(Cc2ccccc2)n1 + ClCl → COc1nccc(Cc2ccc(Cl)cc2)n1 + Cl | chlorination of the aromatic ring | -1.278 | -1.247 | 21.1 |
| COc1nccc(Cc2ccccc2)n1 + O[N+](=O)[O-] → COc1nccc(Cc2cccc([N+](=O)[O-])c2)n1 + O | nitration of the aromatic ring with nitric acid | -1.342 | -1.265 | 21.4 |
| COc1nccc(Cc2ccccc2)n1 + ClCl → ClCOc1nccc(Cc2ccccc2)n1 + Cl | chlorination of a saturated carbon | -1.286 | -1.244 | 21.0 |
| COc1nccc(Cc2ccccc2)n1 + ClCl → COc1nccc(Cc2cccc(Cl)c2)n1 + Cl | chlorination of the aromatic ring | -1.284 | -1.249 | 21.1 |
| O=C(NCBr)c1cccc(CO)c1 + ClCl → O=C(NCBr)c1cccc(CO)c1Cl + Cl | chlorination of the aromatic ring | -1.125 | -1.070 | 18.1 |
| O=C(NCBr)c1cccc(CO)c1 + O[N+](=O)[O-] → O=C(NCBr)c1cc(CO)cc([N+](=O)[O-])c1 + O | nitration of the aromatic ring with nitric acid | -1.261 | -1.192 | 20.2 |
| O=C(NCBr)c1cccc(CO)c1 + ClCl → O=C(NC(Cl)Br)c1cccc(CO)c1 + Cl | chlorination of a saturated carbon | -1.099 | -1.066 | 18.0 |
| O=C(NCBr)c1cccc(CO)c1 + O[N+](=O)[O-] → O=C(NCBr)c1ccc([N+](=O)[O-])c(CO)c1 + O | nitration of the aromatic ring with nitric acid | -1.222 | -1.121 | 19.0 |
| O=C(NCBr)c1cccc(CO)c1 → O=Cc1cccc(C(=O)NCBr)c1 + [H][H] | loss of hydrogen from the alcohol | 0.619 | 0.260 | -4.4 |
| O=C(NCBr)c1cccc(CO)c1 + C → CO + Cc1cccc(C(=O)NCBr)c1 | exchange of groups with methane | 0.195 | 0.087 | -1.5 |
| O=C(NCBr)c1cccc(CO)c1 + ClCl → O=C(NCBr)c1cc(Cl)cc(CO)c1 + Cl | chlorination of the aromatic ring | -1.256 | -1.226 | 20.7 |
| O=C(NCBr)c1cccc(CO)c1 + Cl → O=C(NCCl)c1cccc(CO)c1 + Br | exchange of bromine for chlorine | 0.093 | 0.084 | -1.4 |
| O=CCC(O)(O)c1ccc(F)cc1 + C → Cc1ccc(F)cc1 + O=CCC(O)O | exchange of groups with methane | 0.303 | 0.159 | -2.7 |
| O=CCC(O)(O)c1ccc(F)cc1 + ClCl → O=CC(Cl)C(O)(O)c1ccc(F)cc1 + Cl | chlorination of a saturated carbon | -1.117 | -1.092 | 18.5 |
| O=CCC(O)(O)c1ccc(F)cc1 + O → OC(O)CC(O)(O)c1ccc(F)cc1 | hydration of the carbonyl group | -0.462 | 0.071 | -1.2 |
| O=CCC(O)(O)c1ccc(F)cc1 → O=CC=C(O)c1ccc(F)cc1 + O | loss of water | 0.087 | -0.384 | 6.5 |
| O=CCC(O)(O)c1ccc(F)cc1 + [H][H] → OCCC(O)(O)c1ccc(F)cc1 | hydrogenation of the C=O bond | -0.806 | -0.418 | 7.1 |
| O=CCC(O)(O)c1ccc(F)cc1 + OO → O=C(O)CC(O)(O)c1ccc(F)cc1 + O | oxidation of the C(=O)-H group with hydrogen peroxide | -3.880 | -3.815 | 64.5 |
| O=CCC(O)(O)c1ccc(F)cc1 + C#N → N#CC(O)CC(O)(O)c1ccc(F)cc1 | addition of hydrogen cyanide to the carbonyl group | -0.613 | -0.096 | 1.6 |
| O=CCC(O)(O)c1ccc(F)cc1 + O[N+](=O)[O-] → O=CCC(O)(O)c1ccc(F)cc1[N+](=O)[O-] + O | nitration of the aromatic ring with nitric acid | -1.046 | -0.967 | 16.3 |
| CC(CC=O)S(C)=O + [H][H] → CC(CCO)S(C)=O | hydrogenation of the C=O bond | -0.864 | -0.415 | 7.0 |
| CC(CC=O)S(C)=O + O → CC(CC(O)O)S(C)=O | hydration of the carbonyl group | -0.425 | 0.105 | -1.8 |
| CC(CC=O)S(C)=O + C → CC(C)S(C)=O + CC=O | exchange of groups with methane | 0.112 | 0.012 | -0.2 |
| CC(CC=O)S(C)=O + NO → CC(CC=NO)S(C)=O + O | oxime formation | -0.523 | -0.446 | 7.5 |
| CC(CC=O)S(C)=O + CN → CN=CCC(C)S(C)=O + O | imine formation with methylamine | -0.187 | -0.136 | 2.3 |
| CC(CC=O)S(C)=O + CO → COC(O)CC(C)S(C)=O | addition of methanol to the carbonyl group | -0.658 | -0.051 | 0.9 |
| CC(CC=O)S(C)=O + ClCl → CS(=O)C(C)(Cl)CC=O + Cl | chlorination of a saturated carbon | -1.224 | -1.167 | 19.7 |
| CC(CC=O)S(C)=O + C#N → CC(CC(O)C#N)S(C)=O | addition of hydrogen cyanide to the carbonyl group | -0.696 | -0.167 | 2.8 |
| C=CCC1COC(=O)C1P(C)C + Br → CC(Br)CC1COC(=O)C1P(C)C | addition of hydrogen bromide to the C=C bond | -0.861 | -0.365 | 6.2 |
| C=CCC1COC(=O)C1P(C)C + C → C=C + CCC1COC(=O)C1P(C)C | exchange of groups with methane | 0.241 | 0.201 | -3.4 |
| C=CCC1COC(=O)C1P(C)C + BrBr → CP(C)C1C(=O)OCC1CC(Br)CBr | addition of bromine to the C=C bond | -1.233 | -0.696 | 11.8 |
| C=CCC1COC(=O)C1P(C)C + ClCl → C=CCC1C(Cl)OC(=O)C1P(C)C + Cl | chlorination of a saturated carbon | -1.358 | -1.317 | 22.3 |
| C=CCC1COC(=O)C1P(C)C + O → CC(O)CC1COC(=O)C1P(C)C | addition of water to the C=C bond | -0.601 | -0.078 | 1.3 |
| C=CCC1COC(=O)C1P(C)C + Cl → CC(Cl)CC1COC(=O)C1P(C)C | addition of hydrogen chloride to the C=C bond | -0.752 | -0.270 | 4.6 |
| C=CCC1COC(=O)C1P(C)C + C=CC=C → CP(C)C1C(=O)OCC1CC1CC=CCC1 | Diels-Alder reaction with 1,3-butadiene | -1.705 | -1.040 | 17.6 |
| C=CCC1COC(=O)C1P(C)C + [H][H] → CCCC1COC(=O)C1P(C)C | hydrogenation of the C=C bond | -1.290 | -0.918 | 15.5 |